Tautomers (computed, gas phase, 298.15 K, machine-learned potential, ±0.6 kcal/mol)

tautomer A	tautomer B	ΔH (A to B) (kcal/mol)	ΔG (A to B) (kcal/mol)	B at equilibrium (%)
CC(=O)NCOC(=O)C(O)N(C)C	C=C(O)NCOC(O)C(=O)N(C)C	21.9	22.7	<1
CC(=O)NCOC(=O)C(O)N(C)C	CC(O)=NCOC(O)C(=O)N(C)C	10.5	10.4	<1
CC(=O)NCOC(=O)C(O)N(C)C	C=C(O)NCOC(=O)C(O)N(C)C	24.4	25.6	<1
CC(=O)NCOC(=O)C(O)N(C)C	CC(O)=NCOC(=O)C(O)N(C)C	12.0	13.0	<1
CC(=O)NCOC(=O)C(O)O	CC(O)=NCOC(=O)C(O)O	14.6	15.0	<1
CC(=O)NCOC(=O)C(O)O	CC(=O)NCOC(O)=C(O)O	25.3	25.8	<1
CC(=O)NCOC(=O)C(O)O	CC(O)=NCOC(O)=C(O)O	40.9	41.7	<1
CC(=O)NCOC(=O)C(O)O	C=C(O)NCOC(O)C(=O)O	25.1	25.9	<1
CC(=O)NCOC(=O)C(O)S	C=C(O)NCOC(O)C(O)=S	36.9	38.6	<1
CC(=O)NCOC(=O)C(O)S	CC(O)=NCOC(=O)C(O)S	14.0	14.5	<1
CC(=O)NCOC(=O)C(O)S	CC(=O)NCOC(O)C(O)=S	9.2	10.8	<1
CC(=O)NCOC(=O)C(O)S	C=C(O)NCOC(=O)C(O)S	22.4	23.7	<1
CC(=O)NCOC(=O)C(O)S(C)(=O)=O	C=C(O)NCOC(=O)C(O)S(C)(=O)=O	25.3	25.3	<1
CC(=O)NCOC(=O)C(O)S(C)(=O)=O	CC(=O)NCOC(O)C(=O)S(C)(=O)=O	19.1	17.6	<1
CC(=O)NCOC(=O)C(O)S(C)(=O)=O	C=C(O)NCOC(O)C(=O)S(C)(=O)=O	45.2	44.2	<1
CC(=O)NCOC(=O)C(O)S(C)(=O)=O	C=C(O)NCOC(O)=C(O)S(C)(=O)=O	46.7	46.6	<1
CC(=O)NCOC(=O)C(O)[N+](=O)[O-]	C=C(O)NCOC(=O)C(O)[N+](=O)[O-]	22.5	23.6	<1
CC(=O)NCOC(=O)C(O)[N+](=O)[O-]	C=C(O)NCOC(O)=C(O)[N+](=O)[O-]	38.9	40.7	<1
CC(=O)NCOC(=O)C(O)[N+](=O)[O-]	CC(O)=NCOC(O)C(=O)[N+](=O)[O-]	28.1	29.4	<1
CC(=O)NCOC(=O)C(O)[N+](=O)[O-]	CC(O)=NCOC(=O)C(O)=[N+]([O-])O	25.0	25.5	<1
CC(=O)OC(O)C(=O)OCBr	CC(=O)OC(O)=C(O)OCBr	25.7	25.6	<1
CC(=O)OC(O)C(=O)OCBr	C=C(O)OC(O)C(=O)OCBr	25.7	25.7	<1
CC(=O)OC(O)C(=O)OCBr	C=C(O)OC(=O)C(O)OCBr	28.1	28.0	<1
CC(=O)OC(O)C(=O)OCBr	C=C(O)OC(O)=C(O)OCBr	53.4	53.4	<1
CC(=O)OC(O)C(=O)OCC#N	C=C(O)OC(=O)C(O)OCC#N	28.2	29.0	<1
CC(=O)OC(O)C(=O)OCC#N	CC(=O)OC(=O)C(O)OCC#N	9.6	9.6	<1
CC(=O)OC(O)C(=O)OCC#N	C=C(O)OC(O)=C(O)OCC#N	53.7	54.6	<1
CC(=O)OC(O)C(=O)OCC#N	CC(=O)OC(O)=C(O)OCC#N	29.8	29.6	<1
CC(=O)OC(O)C(=O)OCC(C)(C)C	CC(=O)OC(O)=C(O)OCC(C)(C)C	31.3	30.7	<1
CC(=O)OC(O)C(=O)OCC(C)(C)C	C=C(O)OC(=O)C(O)OCC(C)(C)C	30.2	30.5	<1
CC(=O)OC(O)C(=O)OCC(C)(C)C	C=C(O)OC(O)C(=O)OCC(C)(C)C	25.8	25.9	<1
CC(=O)OC(O)C(=O)OCC(C)(C)C	C=C(O)OC(O)=C(O)OCC(C)(C)C	56.8	56.4	<1
CC(=O)OC(O)C(=O)OCC(C)C	C=C(O)OC(O)C(=O)OCC(C)C	26.6	26.9	<1
CC(=O)OC(O)C(=O)OCC(C)C	CC(=O)OC(=O)C(O)OCC(C)C	11.6	11.4	<1
CC(=O)OC(O)C(=O)OCC(C)C	C=C(O)OC(=O)C(O)OCC(C)C	31.0	31.3	<1
CC(=O)OC(O)C(=O)OCC(C)C	C=C(O)OC(O)=C(O)OCC(C)C	57.9	57.8	<1
CC(=O)OC(O)C(=O)OCC(N)=O	C=C(O)OC(=O)C(O)OCC(N)=O	31.0	30.8	<1
CC(=O)OC(O)C(=O)OCC(N)=O	CC(=O)OC(O)=C(O)OC=C(N)O	56.1	55.1	<1
CC(=O)OC(O)C(=O)OCC(N)=O	CC(=O)OC(=O)C(O)OCC(=N)O	24.8	24.1	<1
CC(=O)OC(O)C(=O)OCC(N)=O	C=C(O)OC(=O)C(O)OC=C(N)O	55.7	56.6	<1
CC(=O)OC(O)C(=O)OCC1CC1	C=C(O)OC(O)C(=O)OCC1CC1	26.5	27.1	<1
CC(=O)OC(O)C(=O)OCC1CC1	CC(=O)OC(O)=C(O)OCC1CC1	31.2	31.1	<1
CC(=O)OC(O)C(=O)OCC1CC1	C=C(O)OC(=O)C(O)OCC1CC1	33.5	33.3	<1
CC(=O)OC(O)C(=O)OCC1CC1	CC(=O)OC(=O)C(O)OCC1CC1	12.6	12.1	<1
CC(=O)OC(O)C(=O)OCC=O	CC(=O)OC(O)=C(O)OC=CO	38.4	37.2	<1
CC(=O)OC(O)C(=O)OCC=O	CC(=O)OC(=O)C(O)OCC=O	11.7	12.0	<1
CC(=O)OC(O)C(=O)OCC=O	C=C(O)OC(=O)C(O)OC=CO	34.3	35.3	<1
CC(=O)OC(O)C(=O)OCC=O	CC(=O)OC(O)=C(O)OCC=O	29.3	29.1	<1